Calculated tautomers (isolated molecules, 298.15 K, ±1.9 kJ/mol)

| tautomer A | tautomer B | ΔH (A to B) (kJ/mol) | ΔG (A to B) (kJ/mol) | B at equilibrium (%) |
| --- | --- | --- | --- | --- |
| CCc1ncc(CO)cn1 | CC=C1N=CC(CO)=CN1 | 91.8 | 91.1 | <1 |
| CCc1ncc(N(C)C)cn1 | CC=C1N=CC(N(C)C)=CN1 | 104.4 | 104.8 | <1 |
| CCc1ncc(SC)cn1 | CC=C1N=CC(SC)=CN1 | 90.5 | 87.4 | <1 |